A relaxed molecule: calculated positions (Å); atoms in the order of the SMILES, hydrogens last

CC(C)[C@H]1NC(=O)[C@H]1[Si](C)(C)C

Positions:
C1 1.169 0.439 -2.972
C2 0.248 0.483 -1.760
C3 -1.072 1.158 -2.114
C4 -0.026 -0.918 -1.250
N5 1.155 -1.745 -0.948
C6 0.669 -2.176 0.264
O7 1.052 -3.017 1.036
C8 -0.485 -1.168 0.221
Si9 -0.300 0.077 1.637
C10 -0.863 -0.857 3.148
C11 -1.348 1.608 1.409
C12 1.494 0.553 1.836
H13 0.720 -0.158 -3.770
H14 1.341 1.441 -3.365
H15 2.136 0.006 -2.721
H16 0.745 1.049 -0.967
H17 -1.777 1.129 -1.285
H18 -1.534 0.652 -2.965
H19 -0.917 2.200 -2.392
H20 -0.695 -1.424 -1.956
H21 1.764 -2.248 -1.573
H22 -1.455 -1.662 0.303
H23 -1.921 -1.116 3.086
H24 -0.715 -0.267 4.054
H25 -0.294 -1.784 3.244
H26 -1.335 2.191 2.332
H27 -2.388 1.359 1.193
H28 -0.978 2.249 0.609
H29 2.111 -0.336 1.976
H30 1.884 1.099 0.977
H31 1.615 1.187 2.716